Relaxed molecules, computed positions (Å). Atoms in the order of the SMILES, hydrogens last

27
C13H13F
C -1.967 0.796 2.278
C -1.085 0.499 1.309
C -0.870 1.425 0.198
C -0.143 1.174 -0.901
C 0.017 2.114 -2.016
C 1.339 2.162 -2.746
C 0.144 1.563 -3.417
C -0.343 -0.787 1.353
C 1.053 -0.818 1.319
C 1.744 -2.022 1.394
C 1.017 -3.195 1.493
F 1.679 -4.363 1.557
C -0.363 -3.208 1.524
C -1.037 -1.993 1.455
H -2.531 1.718 2.253
H -2.130 0.127 3.112
H -1.381 2.379 0.281
H 0.360 0.217 -1.003
H -0.508 3.054 -1.915
H 1.685 3.126 -3.085
H 2.114 1.494 -2.401
H 0.110 0.489 -3.522
H -0.325 2.117 -4.215
H 1.604 0.109 1.248
H 2.823 -2.058 1.383
H -0.890 -4.146 1.597
H -2.118 -1.978 1.471

Bonds of each atom but hydrogen, with their lengths:
C1: C2 1.344, H15 1.081, H16 1.082
C2: C1 1.344, C3 1.462, C8 1.485
C3: C2 1.462, C4 1.341, H17 1.085
C4: C3 1.341, C5 1.467, H18 1.086
C5: C4 1.467, C6 1.511, C7 1.511, H19 1.081
C6: C5 1.511, C7 1.496, H20 1.079, H21 1.080
C7: C5 1.511, C6 1.496, H22 1.080, H23 1.079
C8: C2 1.485, C9 1.397, C14 1.395
C9: C8 1.397, C10 1.390, H24 1.081
C10: C9 1.390, C11 1.384, H25 1.080
C11: C10 1.384, F12 1.344, C13 1.380
F12: C11 1.344
C13: C11 1.380, C14 1.391, H26 1.078
C14: C8 1.395, C13 1.391, H27 1.081

Double bonds: C1=C2, C3=C4
Aromatic bonds: C8:C9, C8:C14, C9:C10, C10:C11, C11:C13, C13:C14

SMILES: C=C(/C=C/C1CC1)c1ccc(F)cc1

28
C13H14O
C 1.523 1.038 1.705
C 2.157 1.688 0.717
C 2.069 1.318 -0.710
C 2.721 2.114 -1.747
O 1.307 2.198 -1.565
C 0.572 -0.071 1.543
C 0.553 -1.110 2.479
C -0.332 -2.167 2.326
C -1.216 -2.192 1.251
C -1.234 -1.154 0.321
C -2.196 -1.186 -0.807
C -2.847 0.085 -1.296
C -1.826 -0.599 -2.148
C -0.338 -0.097 0.484
H 1.726 1.345 2.725
H 2.795 2.526 0.967
H 1.891 0.269 -0.918
H 3.036 1.638 -2.666
H 3.269 3.003 -1.459
H 1.241 -1.089 3.314
H -0.337 -2.974 3.045
H -1.907 -3.019 1.141
H -2.815 -2.072 -0.835
H -3.883 0.031 -1.595
H -2.558 1.000 -0.803
H -2.164 -1.121 -3.031
H -0.852 -0.139 -2.230
H -0.357 0.736 -0.208

Bonds of each atom but hydrogen, with their lengths:
C1: C2 1.342, C6 1.470, H15 1.084
C2: C1 1.342, C3 1.477, H16 1.082
C3: C2 1.477, C4 1.461, O5 1.444, H17 1.084
C4: C3 1.461, O5 1.428, H18 1.082, H19 1.083
O5: C3 1.444, C4 1.428
C6: C1 1.470, C7 1.399, C14 1.397
C7: C6 1.399, C8 1.387, H20 1.082
C8: C7 1.387, C9 1.392, H21 1.081
C9: C8 1.392, C10 1.394, H22 1.083
C10: C9 1.394, C11 1.483, C14 1.395
C11: C10 1.483, C12 1.509, C13 1.510, H23 1.081
C12: C11 1.509, C13 1.495, H24 1.080, H25 1.079
C13: C11 1.510, C12 1.495, H26 1.080, H27 1.080
C14: C6 1.397, C10 1.395, H28 1.083

Double bond: C1=C2
Aromatic bonds: C6:C7, C6:C14, C7:C8, C8:C9, C9:C10, C10:C14

SMILES: C(=C/[C@@H]1CO1)/c1cccc(C2CC2)c1

23
C9H12OS
C 2.715 -2.520 1.224
C 1.544 -1.890 1.057
C 1.420 -0.693 0.252
C 0.273 -0.019 0.042
C -1.041 -0.436 0.601
C -1.399 -0.095 1.841
C -1.910 -1.264 -0.301
C 0.345 1.192 -0.827
O 1.317 1.500 -1.480
S -1.125 2.186 -0.810
C -0.583 3.439 -1.978
H 3.619 -2.147 0.761
H 2.793 -3.414 1.825
H 0.650 -2.272 1.533
H 2.316 -0.310 -0.223
H -2.356 -0.396 2.245
H -0.749 0.499 2.468
H -1.410 -2.202 -0.548
H -2.864 -1.486 0.172
H -2.098 -0.742 -1.240
H 0.295 3.951 -1.595
H -1.408 4.138 -2.088
H -0.346 2.982 -2.934

Bonds of each atom but hydrogen, with their lengths:
C1: C2 1.340, H12 1.082, H13 1.080
C2: C1 1.340, C3 1.448, H14 1.082
C3: C2 1.448, C4 1.347, H15 1.084
C4: C3 1.347, C5 1.488, C8 1.492
C5: C4 1.488, C6 1.335, C7 1.501
C6: C5 1.335, H16 1.082, H17 1.081
C7: C5 1.501, H18 1.091, H19 1.088, H20 1.091
C8: C4 1.492, O9 1.211, S10 1.775
O9: C8 1.211
S10: C8 1.775, C11 1.797
C11: S10 1.797, H21 1.086, H22 1.087, H23 1.086

Double bonds: C1=C2, C3=C4, C5=C6, C8=O9

SMILES: C=C/C=C(\C(=C)C)C(=O)SC

24
C6H13F3N2
C 1.034 0.037 1.960
N 0.569 -0.735 0.824
C -0.488 -1.646 1.232
C 0.224 0.111 -0.318
C 0.237 -0.716 -1.606
N 1.497 -1.385 -1.883
C -1.110 0.863 -0.149
C -1.101 2.236 -0.757
F -0.198 3.032 -0.165
F -0.805 2.223 -2.066
F -2.293 2.835 -0.632
H 0.257 0.680 2.400
H 1.869 0.669 1.661
H 1.378 -0.643 2.739
H -0.090 -2.335 1.975
H -1.351 -1.133 1.680
H -0.836 -2.232 0.385
H 1.029 0.847 -0.391
H -0.553 -1.469 -1.552
H -0.014 -0.070 -2.446
H 2.188 -0.708 -2.180
H 1.842 -1.787 -1.019
H -1.345 1.011 0.904
H -1.938 0.312 -0.597

Bonds of each atom but hydrogen, with their lengths:
C1: N2 1.450, H12 1.100, H13 1.089, H14 1.090
N2: C1 1.450, C3 1.454, C4 1.462
C3: N2 1.454, H15 1.089, H16 1.099, H17 1.087
C4: N2 1.462, C5 1.531, C7 1.541, H18 1.093
C5: C4 1.531, N6 1.453, H19 1.093, H20 1.089
N6: C5 1.453, H21 1.012, H22 1.013
C7: C4 1.541, C8 1.502, H23 1.089, H24 1.091
C8: C7 1.502, F9 1.341, F10 1.342, F11 1.340
F9: C8 1.341
F10: C8 1.342
F11: C8 1.340

SMILES: CN(C)[C@@H](CN)CC(F)(F)F

26
C10H11NO3S
C 1.892 -1.025 1.674
S 3.203 -0.445 0.580
O 3.651 -1.596 -0.230
C 2.057 0.474 -0.468
N 1.679 1.632 -0.137
C 0.815 2.332 -1.004
O 1.146 2.726 -2.092
C -0.538 2.666 -0.397
O -0.960 1.762 0.595
C -1.274 0.495 0.192
C -1.652 -0.379 1.212
C -1.955 -1.696 0.913
C -1.888 -2.157 -0.401
C -1.525 -1.280 -1.410
C -1.218 0.052 -1.126
H 2.372 -1.671 2.404
H 1.438 -0.163 2.157
H 1.162 -1.581 1.089
H 1.775 -0.065 -1.377
H -0.445 3.631 0.100
H -1.259 2.758 -1.209
H -1.695 -0.005 2.225
H -2.246 -2.369 1.709
H -2.120 -3.187 -0.631
H -1.475 -1.621 -2.434
H -0.944 0.714 -1.935

Bonds of each atom but hydrogen, with their lengths:
C1: S2 1.803, H16 1.087, H17 1.087, H18 1.088
S2: C1 1.803, O3 1.477, C4 1.804
O3: S2 1.477
C4: S2 1.804, N5 1.262, H19 1.094
N5: C4 1.262, C6 1.410
C6: N5 1.410, O7 1.204, C8 1.520
O7: C6 1.204
C8: C6 1.520, O9 1.407, H20 1.089, H21 1.090
O9: C8 1.407, C10 1.366
C10: O9 1.366, C11 1.395, C15 1.392
C11: C10 1.395, C12 1.384, H22 1.081
C12: C11 1.384, C13 1.394, H23 1.082
C13: C12 1.394, C14 1.385, H24 1.081
C14: C13 1.385, C15 1.396, H25 1.080
C15: C10 1.392, C14 1.396, H26 1.081

Double bonds: S2=O3, C4=N5, C6=O7
Aromatic bonds: C10:C11, C10:C15, C11:C12, C12:C13, C13:C14, C14:C15

SMILES: C[S@@](=O)/C=N/C(=O)COc1ccccc1

20
C9H9BrO
C -1.617 -1.801 -1.326
C -2.101 -0.652 -0.485
O -2.987 -0.772 0.332
C -1.397 0.680 -0.688
C -0.057 0.655 0.004
C 0.005 0.568 1.396
C 1.226 0.513 2.054
C 2.398 0.542 1.308
Br 4.063 0.461 2.195
C 2.366 0.628 -0.075
C 1.134 0.684 -0.719
H -2.046 -2.733 -0.971
H -0.528 -1.853 -1.305
H -1.916 -1.634 -2.362
H -1.256 0.865 -1.753
H -2.033 1.459 -0.270
H -0.914 0.537 1.969
H 1.270 0.447 3.131
H 3.286 0.651 -0.641
H 1.103 0.754 -1.798

Bonds of each atom but hydrogen, with their lengths:
C1: C2 1.504, H12 1.086, H13 1.090, H14 1.091
C2: C1 1.504, O3 1.211, C4 1.520
O3: C2 1.211
C4: C2 1.520, C5 1.508, H15 1.090, H16 1.089
C5: C4 1.508, C6 1.396, C11 1.394
C6: C5 1.396, C7 1.388, H17 1.083
C7: C6 1.388, C8 1.390, H18 1.080
C8: C7 1.390, Br9 1.888, C10 1.386
Br9: C8 1.888
C10: C8 1.386, C11 1.391, H19 1.080
C11: C5 1.394, C10 1.391, H20 1.082

Double bond: C2=O3
Aromatic bonds: C5:C6, C5:C11, C6:C7, C7:C8, C8:C10, C10:C11

SMILES: CC(=O)Cc1ccc(Br)cc1